## Computed electron affinities of radicals (gas phase, 298.15 K, from a machine-learned potential, ±2 kJ/mol)

{"radical": "[NH]CNNc1ccsc1", "anion": "[NH-]CNNc1ccsc1", "electron_affinity_kj_per_mol": 150}
{"radical": "NC[N]Nc1ccsc1", "anion": "NC[N-]Nc1ccsc1", "electron_affinity_kj_per_mol": 71}
{"radical": "NCN[N]c1ccsc1", "anion": "NCN[N-]c1ccsc1", "electron_affinity_kj_per_mol": 124}